# Electron affinities of radicals, computed (isolated molecules, 298.15 K, ±2 kJ/mol)

{"radical": "O=C[C]1CCN(CO)C(=O)C1", "anion": "O=C[C-]1CCN(CO)C(=O)C1", "electron_affinity_kj_per_mol": 205.0}
{"radical": "[O]CN1CCC(C=O)CC1=O", "anion": "O=CC1CCN(C[O-])C(=O)C1", "electron_affinity_kj_per_mol": 253.8}
{"radical": "O=CC1[CH]C(=O)N(CO)CC1", "anion": "O=CC1[CH-]C(=O)N(CO)CC1", "electron_affinity_kj_per_mol": 208.4}
{"radical": "O=C[C]1CCN(Cl)C(=O)C1", "anion": "O=C[C-]1CCN(Cl)C(=O)C1", "electron_affinity_kj_per_mol": 218.4}
{"radical": "O=CC1[CH]C(=O)N(Cl)CC1", "anion": "O=CC1[CH-]C(=O)N(Cl)CC1", "electron_affinity_kj_per_mol": 217.9}
{"radical": "O=C[C]1CCN(F)C(=O)C1", "anion": "O=C[C-]1CCN(F)C(=O)C1", "electron_affinity_kj_per_mol": 224.1}
{"radical": "O=CC1[CH]C(=O)N(F)CC1", "anion": "O=CC1[CH-]C(=O)N(F)CC1", "electron_affinity_kj_per_mol": 229.6}